Conformers (computed, gas phase, atoms numbered as in the SMILES, hydrogens last, machine-learned potential, ±0.4 kJ/mol)

**C=Cc1cccc(C2CC2)n1**

| conformer | shape | energy above the lowest (kJ/mol) |
| --- | --- | --- |
| 1 | C1-C2-C3-C4 179°; C6-C7-C8-C9 -145° | 0.00 |
| 2 | C1-C2-C3-C4 4°; C6-C7-C8-C9 -143° | 3.35 |
| 3 | C1-C2-C3-C4 180°; C6-C7-C8-C9 35° | 7.65 |
| 4 | C1-C2-C3-C4 -14°; C6-C7-C8-C9 34° | 11.01 |

**CC(C)CC(=O)CC(=O)OO**

| conformer | shape | energy above the lowest (kJ/mol) |
| --- | --- | --- |
| 1 | C1-C2-C4-C5 -169°; C2-C4-C5-O6 14°; C4-C5-C7-C8 81°; C5-C7-C8-O9 -60°; C7-C8-O10-O11 -179°; hydrogen bond O11-H···O9 1.85 Å | 0.00 |
| 2 | C1-C2-C4-C5 -172°; C2-C4-C5-O6 45°; C4-C5-C7-C8 66°; C5-C7-C8-O9 76°; C7-C8-O10-O11 177°; hydrogen bond O11-H···O9 1.84 Å | 2.38 |
| 3 | C1-C2-C4-C5 168°; C2-C4-C5-O6 -10°; C4-C5-C7-C8 67°; C5-C7-C8-O9 4°; C7-C8-O10-O11 -179°; hydrogen bond O11-H···O9 1.85 Å | 2.92 |
| 4 | C1-C2-C4-C5 174°; C2-C4-C5-O6 105°; C4-C5-C7-C8 127°; C5-C7-C8-O9 -62°; C7-C8-O10-O11 180°; hydrogen bond O11-H···O9 1.85 Å | 3.91 |

**NC(=O)C(O)(O)CCO**

| conformer | shape | energy above the lowest (kJ/mol) |
| --- | --- | --- |
| 1 | H10-N1-C2-O3 1°; N1-C2-C4-O5 -50°; C2-C4-O5-H12 -81°; C2-C4-O6-H13 -6°; C2-C4-C7-C8 -55°; hydrogen bond N1-H···O9 2.02 Å; hydrogen bond O6-H···O3 1.90 Å; hydrogen bond O9-H···O5 2.07 Å | 0.00 |
| 2 | H10-N1-C2-O3 169°; N1-C2-C4-O5 41°; C2-C4-O5-H12 81°; C2-C4-O6-H13 14°; C2-C4-C7-C8 -180°; hydrogen bond O6-H···O3 1.98 Å; hydrogen bond O9-H···O5 2.07 Å | 1.29 |
| 3 | H10-N1-C2-O3 163°; N1-C2-C4-O5 25°; C2-C4-O5-H12 163°; C2-C4-O6-H13 64°; C2-C4-C7-C8 172°; hydrogen bond O5-H···O9 1.88 Å | 1.97 |
| 4 | H10-N1-C2-O3 -7°; N1-C2-C4-O5 -171°; C2-C4-O5-H12 -1°; C2-C4-O6-H13 -79°; C2-C4-C7-C8 65°; hydrogen bond O5-H···O3 1.91 Å; hydrogen bond O9-H···O5 2.07 Å | 3.42 |
| 5 | H10-N1-C2-O3 -159°; N1-C2-C4-O5 -34°; C2-C4-O5-H12 -92°; C2-C4-O6-H13 -20°; C2-C4-C7-C8 -65°; hydrogen bond O6-H···O3 2.05 Å | 10.41 |

**BrCO/C=C/c1ccccc1**

| conformer | shape | energy above the lowest (kJ/mol) |
| --- | --- | --- |
| 1 | Br1-C2-O3-C4 -78°; C2-O3-C4-C5 6°; C4-C5-C6-C7 26° | 0.00 |
| 2 | Br1-C2-O3-C4 -72°; C2-O3-C4-C5 180°; C4-C5-C6-C7 -160° | 2.72 |
| 3 | Br1-C2-O3-C4 -176°; C2-O3-C4-C5 -2°; C4-C5-C6-C7 -24° | 13.35 |
| 4 | Br1-C2-O3-C4 -162°; C2-O3-C4-C5 -155°; C4-C5-C6-C7 14° | 20.63 |
| 5 | Br1-C2-O3-C4 -180°; C2-O3-C4-C5 172°; C4-C5-C6-C7 -16° | 21.49 |

**BrCO/C=C\c1ccccc1**

| conformer | shape | energy above the lowest (kJ/mol) |
| --- | --- | --- |
| 1 | Br1-C2-O3-C4 74°; C2-O3-C4-C5 -177°; C4-C5-C6-C7 -178° | 0.00 |
| 2 | Br1-C2-O3-C4 75°; C2-O3-C4-C5 176°; C4-C5-C6-C7 8° | 0.19 |
| 3 | Br1-C2-O3-C4 -75°; C2-O3-C4-C5 168°; C4-C5-C6-C7 -176° | 0.20 |

**C[P@@](CC(=O)Oc1nccnn1)[C@H]1C[C@](NO)(S(N)(=O)=O)C1**

| conformer | shape | energy above the lowest (kJ/mol) |
| --- | --- | --- |
| 1 | C1-P2-C3-C4 146°; P2-C3-C4-O5 -106°; C3-C4-O6-C7 -159°; C4-O6-C7-N8 63°; C1-P2-C13-C14 -44°; hydrogen bond N19-H···O17 2.21 Å | 0.00 |
| 2 | C1-P2-C3-C4 50°; P2-C3-C4-O5 83°; C3-C4-O6-C7 171°; C4-O6-C7-N8 100°; C1-P2-C13-C14 83° | 2.71 |
| 3 | C1-P2-C3-C4 78°; P2-C3-C4-O5 98°; C3-C4-O6-C7 167°; C4-O6-C7-N8 115°; C1-P2-C13-C14 82° | 7.10 |
| 4 | C1-P2-C3-C4 -77°; P2-C3-C4-O5 90°; C3-C4-O6-C7 170°; C4-O6-C7-N8 -68°; C1-P2-C13-C14 -166°; hydrogen bond O17-H···O21 1.97 Å | 13.55 |
| 5 | C1-P2-C3-C4 -76°; P2-C3-C4-O5 27°; C3-C4-O6-C7 -173°; C4-O6-C7-N8 73°; C1-P2-C13-C14 76°; hydrogen bond O17-H···O20 1.97 Å | 18.41 |